**Tautomeric equilibria (computed, isolated molecules, 298.15 K, machine-learned potential, ±0.4 kcal/mol)**

| tautomer A | tautomer B | ΔH (A to B) (kcal/mol) | ΔG (A to B) (kcal/mol) | B at equilibrium (%) |
| --- | --- | --- | --- | --- |
| O=C1CCC1[N+](=O)[O-] | [O-][N+](O)=C1CC=C1O | 22.0 | 22.3 | <1 |
| O=C1CCC1[N+](=O)[O-] | O=C1CCC1=[N+]([O-])O | 6.8 | 7.6 | <1 |
| O=C1CCC1[N+](=O)[O-] | O=[N+]([O-])C1=C(O)CC1 | 5.4 | 6.2 | <1 |
| O=C1CCC1[N+](=O)[O-] | O=[N+]([O-])C1CC=C1O | 10.1 | 10.7 | <1 |
| CC(=O)OCCCCCl | C=C(O)OCCCCCl | 25.6 | 25.8 | <1 |
| N#Cc1cncc(S)c1 | N#CC1=CN=CC(=S)C1 | 26.8 | 26.7 | <1 |
| O=C1CC(Cc2ccccc2)CCN1[N+](=O)[O-] | O=[N+]([O-])N1CCC(Cc2ccccc2)C=C1O | 13.0 | 13.3 | <1 |
| CCC1COC(C(=O)O)C1 | CCC1COC(=C(O)O)C1 | 25.0 | 24.1 | <1 |
| Nc1ccc(C(CCCl)C(=O)O)cc1 | Nc1ccc(C(CCCl)=C(O)O)cc1 | 22.0 | 21.4 | <1 |
| CON(OC(C)=O)C(=O)O | C=C(O)ON(OC)C(=O)O | 21.7 | 23.1 | <1 |
| COC(=O)CC(O)CO | COC(O)=CC(O)CO | 25.4 | 26.0 | <1 |
| Nc1cc2ccc(O)cc2o1 | N=C1CC2=C(CC(=O)C=C2)O1 | 16.6 | 16.1 | <1 |
| Nc1cc2ccc(O)cc2o1 | N=C1Cc2ccc(O)cc2O1 | -0.6 | -0.4 | 67 |
| Nc1cc2ccc(O)cc2o1 | Nc1cc2c(o1)CC(=O)C=C2 | 15.0 | 14.2 | <1 |
| O=C(NCBr)OCCc1ccccc1 | OC(=NCBr)OCCc1ccccc1 | 18.1 | 18.2 | <1 |
| Cc1ccc(C(N)=O)o1 | C=C1C=CC(C(=N)O)O1 | 29.2 | 30.4 | <1 |
| Cc1ccc(C(N)=O)o1 | C=C1C=CC(C(N)=O)O1 | 16.3 | 17.1 | <1 |
| Cc1ccc(C(N)=O)o1 | C=c1ccc(=C(N)O)o1 | 35.4 | 36.3 | <1 |
| Cc1ccc(C(N)=O)o1 | Cc1ccc(C(=N)O)o1 | 11.6 | 12.5 | <1 |